Bonds broken and formed (calculated, gas phase, 298.15 K, bond dissociation enthalpies in kcal/mol, from a machine-learned potential, ±0.6 kcal/mol)

CS(=O)(=O)CNc1cccc(S)c1 + ClCl (chlorine) -> CS(=O)(=O)CNc1cccc(S)c1Cl + Cl (hydrogen chloride); broken C-H in CS(=O)(=O)CNc1cccc(S)c1 112.3, Cl-Cl in ClCl (chlorine) 57.8; formed C-Cl in CS(=O)(=O)CNc1cccc(S)c1Cl 96.0, H-Cl in Cl (hydrogen chloride) 103.0; ΔH 170.1 - 199.0 = -28.9 kcal/mol